## Tautomers (calculated, isolated molecules, 298.15 K, machine-learned potential, ±0.6 kcal/mol)

tautomer A: tautomer B | ΔH (A to B) (kcal/mol) | ΔG (A to B) (kcal/mol)
- C#Cc1nc2ccc(C(C)=O)cc2[nH]1: C#Cc1nc2cc(C(C)=O)ccc2[nH]1 | -0.1 | -0.2
- C#Cc1nc2ccc(C(C)=O)cc2[nH]1: C#Cc1nc2ccc(C(=C)O)cc2[nH]1 | 12.7 | 13.0
- C#Cc1nc2ccc(C(C)=O)cc2[nH]1: C#CC1=NC2=CC(C(=C)O)C=CC2=N1 | 47.6 | 47.6
- C#Cc1nc2ccc(C(C)=O)cc2[nH]1: C#CC1=Nc2cc(=C(C)O)ccc2=N1 | 31.0 | 30.5
- CCC(=O)C=CCl: CC=C(O)C=CCl | 8.4 | 8.3
- CC(C)C1CC(C(N)=O)CCC1N(C)C: CC(C)C1CC(C(=N)O)CCC1N(C)C | 13.4 | 14.0
- CC(C)C1CC(C(N)=O)CCC1N(C)C: CC(C)C1CC(=C(N)O)CCC1N(C)C | 23.4 | 23.1